Reaction thermochemistry, calculated (isolated molecules, 298.15 K, ±0.7 kcal/mol)

reaction	type	ΔH (kcal/mol)
CC(=O)Oc1nc(CO)c[nH]1 + C -> CC + O=COc1nc(CO)c[nH]1	exchange of groups with methane	11.0
CC(=O)Oc1nc(Cc2ccccc2)c[nH]1 + O[N+](=O)[O-] -> CC(=O)Oc1nc(Cc2ccccc2[N+](=O)[O-])c[nH]1 + O	nitration of the aromatic ring with nitric acid	-29.0
CC(=O)Oc1nc(Cl)c[nH]1 + C -> CC + O=COc1nc(Cl)c[nH]1	exchange of groups with methane	11.1
CC(=O)Oc1nc(F)c[nH]1 + C -> CC + O=COc1nc(F)c[nH]1	exchange of groups with methane	11.1
CC(=O)Oc1nc(O)c[nH]1 + O[N+](=O)[O-] -> CC(=O)Oc1nc(O)c([N+](=O)[O-])[nH]1 + O	nitration of the aromatic ring with nitric acid	-31.9
CC(=O)c1c[nH]c(Br)n1 + O -> CC(O)(O)c1c[nH]c(Br)n1	hydration of the carbonyl group	-1.9